# Isomers of C16H28N4O (calculated, gas phase, 298.15 K, from a machine-learned potential, ±0.013 eV)

isomer: relative enthalpy (eV)
CNc1cc([C@H](C)N2CC[C@@H](C(C)(C)C)C[C@@H]2O)cnn1: 0.000
CNc1cc([C@H](C)N2CC[C@@H](C(C)(C)C)C[C@H]2O)cnn1: 0.032
CNc1cc([C@H](C)N2CC[C@H](C(C)(C)C)C[C@H]2O)cnn1: 0.044
CNc1cc([C@H](C)N2CC[C@H](C(C)(C)C)C[C@@H]2O)cnn1: 0.048